Interaction energies, calculated (gas phase, molecules kept rigid in the shapes that they have in contact, zero with the same shapes far apart, machine-learned potential, ±0.004 eV)

**acetaldehyde, CC=O and nitrogen, N#N, C···N**

distance (Å),energy (eV)
2.99,-0.009
3.19,-0.041
3.39,-0.048
3.59,-0.045
3.79,-0.038
4.09,-0.028
4.39,-0.020
4.89,-0.012
5.39,-0.007
6.39,-0.003
7.39,-0.001
9.39,0.000

**N#C[C@@H](Br)CF and chlorobenzene, Clc1ccccc1, H···Cl**

distance (Å),energy (eV)
2.49,-0.157
2.69,-0.260
2.89,-0.284
3.09,-0.270
3.29,-0.241
3.59,-0.191
3.89,-0.147
4.39,-0.093
4.89,-0.059
5.89,-0.025
6.89,-0.012
8.89,-0.003

**Oc1ccc[nH]1 and trimethylamine, CN(C)C, H···N**

distance (Å),energy (eV)
1.35,-0.165
1.55,-0.487
1.75,-0.556
1.95,-0.519
2.15,-0.446
2.45,-0.332
2.75,-0.239
3.25,-0.137
3.75,-0.082
4.75,-0.033
5.75,-0.015
7.75,-0.005

**OC1C=CC=C1 and methyl formate, COC=O, H···O**

distance (Å),energy (eV)
1.63,-0.092
1.83,-0.227
2.03,-0.257
2.23,-0.241
2.43,-0.209
2.73,-0.157
3.03,-0.114
3.53,-0.066
4.03,-0.037
5.03,-0.013
6.03,-0.006
8.03,-0.001